Conformers (calculated, isolated molecules, atoms numbered as in the SMILES, hydrogens last, ±0.1 kcal/mol)

**OB(O)[C@H]1CC[C@H]2[C@H]1CC[C@@H]2C(F)F**

conformer	shape	energy above the lowest (kcal/mol)
1	H15-O1-B2-O3 -1°; O1-B2-O3-H16 180°; O1-B2-C4-C5 -33°; C10-C11-C12-F13 -179°	0.00
2	H15-O1-B2-O3 -180°; O1-B2-O3-H16 -178°; O1-B2-C4-C5 160°; C10-C11-C12-F13 -178°	2.68
3	H15-O1-B2-O3 0°; O1-B2-O3-H16 -1°; O1-B2-C4-C5 -36°; C10-C11-C12-F13 -180°	2.83

**OB(O)[C@H]1CC[C@H]2[C@@H]1CC[C@H]2C(F)F**

conformer	shape	energy above the lowest (kcal/mol)
1	H15-O1-B2-O3 1°; O1-B2-O3-H16 179°; O1-B2-C4-C5 -39°; C10-C11-C12-F13 -180°	0.00
2	H15-O1-B2-O3 0°; O1-B2-O3-H16 -180°; O1-B2-C4-C5 180°; C10-C11-C12-F13 48°	1.00
3	H15-O1-B2-O3 1°; O1-B2-O3-H16 -1°; O1-B2-C4-C5 -31°; C10-C11-C12-F13 -63°	2.37
4	H15-O1-B2-O3 -180°; O1-B2-O3-H16 179°; O1-B2-C4-C5 94°; C10-C11-C12-F13 -63°	2.53
5	H15-O1-B2-O3 0°; O1-B2-O3-H16 0°; O1-B2-C4-C5 -44°; C10-C11-C12-F13 54°	3.99

**OB(O)[C@H]1CC[C@H]2[C@@H]1CC[C@@H]2C(F)F**

conformer	shape	energy above the lowest (kcal/mol)
1	H15-O1-B2-O3 -179°; O1-B2-O3-H16 179°; O1-B2-C4-C5 -155°; C10-C11-C12-F13 180°	0.00
2	H15-O1-B2-O3 -1°; O1-B2-O3-H16 1°; O1-B2-C4-C5 28°; C10-C11-C12-F13 62°	0.66
3	H15-O1-B2-O3 0°; O1-B2-O3-H16 0°; O1-B2-C4-C5 -50°; C10-C11-C12-F13 62°	0.78
4	H15-O1-B2-O3 1°; O1-B2-O3-H16 0°; O1-B2-C4-C5 -43°; C10-C11-C12-F13 62°	1.41
5	H15-O1-B2-O3 -180°; O1-B2-O3-H16 179°; O1-B2-C4-C5 -133°; C10-C11-C12-F13 63°	2.39

**OB(O)[C@H]1CC[C@H]2[C@@H]3CCC[C@H]3[C@@]2(B(O)O)[C@H](/C=C/C2CC2)CO1**

conformer	shape	energy above the lowest (kcal/mol)
1	H25-O1-B2-O3 -179°; O1-B2-O3-H26 0°; O1-B2-C4-C5 -116°; C12-C13-B14-O15 91°; C13-B14-O15-H41 3°; hydrogen bond O1-H···O24 2.11 Å	0.00
2	H25-O1-B2-O3 -179°; O1-B2-O3-H26 0°; O1-B2-C4-C5 -118°; C12-C13-B14-O15 -56°; C13-B14-O15-H41 -2°; hydrogen bond O1-H···O24 2.11 Å	5.77
3	H25-O1-B2-O3 -180°; O1-B2-O3-H26 -1°; O1-B2-C4-C5 -126°; C12-C13-B14-O15 -12°; C13-B14-O15-H41 -175°; hydrogen bond O1-H···O24 2.08 Å	6.85
4	H25-O1-B2-O3 -180°; O1-B2-O3-H26 180°; O1-B2-C4-C5 -118°; C12-C13-B14-O15 -53°; C13-B14-O15-H41 0°; hydrogen bond O1-H···O24 2.11 Å	7.47
5	H25-O1-B2-O3 -1°; O1-B2-O3-H26 -1°; O1-B2-C4-C5 35°; C12-C13-B14-O15 -83°; C13-B14-O15-H41 175°	8.55

**OB(O)[C@H]1CC[C@H]2C[C@H](Br)C[C@@H]2N1**

conformer	shape	energy above the lowest (kcal/mol)
1	H14-O1-B2-O3 179°; O1-B2-O3-H15 0°; O1-B2-C4-C5 31°; B2 on C4 axial; C8 on C7 equatorial; C11 on C12 equatorial	0.00
2	H14-O1-B2-O3 -1°; O1-B2-O3-H15 -178°; O1-B2-C4-C5 39°; B2 on C4 axial; C8 on C7 equatorial; C11 on C12 equatorial	0.93
3	H14-O1-B2-O3 0°; O1-B2-O3-H15 -1°; O1-B2-C4-C5 -151°; B2 on C4 axial; C8 on C7 equatorial; C11 on C12 equatorial	2.53
4	H14-O1-B2-O3 -2°; O1-B2-O3-H15 178°; O1-B2-C4-C5 27°	3.03

**OB(O)[C@H]1CC[C@H]2C[C@@H](Br)C[C@@H]2N1**

conformer	shape	energy above the lowest (kcal/mol)
1	H14-O1-B2-O3 -1°; O1-B2-O3-H15 -179°; O1-B2-C4-C5 30°; B2 on C4 axial; C8 on C7 equatorial; C11 on C12 equatorial; hydrogen bond O3-H···N13 2.20 Å	0.00
2	H14-O1-B2-O3 0°; O1-B2-O3-H15 178°; O1-B2-C4-C5 -155°; B2 on C4 axial; C8 on C7 equatorial; C11 on C12 equatorial	3.91
3	H14-O1-B2-O3 -1°; O1-B2-O3-H15 -1°; O1-B2-C4-C5 29°; B2 on C4 axial; C8 on C7 equatorial; C11 on C12 equatorial	6.21
4	H14-O1-B2-O3 -1°; O1-B2-O3-H15 -1°; O1-B2-C4-C5 -152°; B2 on C4 axial; C8 on C7 equatorial; C11 on C12 equatorial	6.23